Torsional profiles, calculated (gas phase, the rest relaxed at each angle, atoms numbered as in the SMILES, hydrogens last, ±0.4 kJ/mol):

C[C@@H](Cl)CC#N

| C1-C2-C4-C5 angle (degrees) | relative energy (kJ/mol) |
| --- | --- |
| 0 | 20 |
| 30 | 10 |
| 60 | 0 |
| 90 | 7 |
| 120 | 18 |
| 150 | 10 |
| 180 | 5 |
| 210 | 17 |
| 240 | 28 |
| 270 | 16 |
| 300 | 3 |
| 330 | 10 |

CC[C@@H]([SiH3])Br

| C1-C2-C3-Si4 angle (degrees) | relative energy (kJ/mol) |
| --- | --- |
| 0 | 21 |
| 30 | 12 |
| 60 | 3 |
| 90 | 6 |
| 120 | 15 |
| 150 | 6 |
| 180 | 0 |
| 210 | 11 |
| 240 | 23 |
| 270 | 13 |
| 300 | 2 |
| 330 | 8 |

O[C@@H](Cl)Br

| H5-O1-C2-Cl3 angle (degrees) | relative energy (kJ/mol) |
| --- | --- |
| 0 | 12 |
| 30 | 14 |
| 60 | 14 |
| 90 | 16 |
| 120 | 18 |
| 150 | 15 |
| 180 | 12 |
| 210 | 13 |
| 240 | 12 |
| 270 | 4 |
| 300 | 0 |
| 330 | 5 |

C=C(C)[C@@H]1CC[C@@H]1CC

| C1-C2-C4-C5 angle (degrees) | relative energy (kJ/mol) |
| --- | --- |
| 0 | 0 |
| 30 | 4 |
| 60 | 13 |
| 90 | 15 |
| 120 | 18 |
| 150 | 17 |
| 180 | 10 |
| 210 | 4 |
| 240 | 9 |
| 270 | 22 |
| 300 | 27 |
| 330 | 13 |

C/C=C/C=C/C=O

| C4-C5-C6-O7 angle (degrees) | relative energy (kJ/mol) |
| --- | --- |
| 0 | 8 |
| 30 | 12 |
| 60 | 26 |
| 90 | 38 |
| 120 | 25 |
| 150 | 7 |
| 180 | 0 |
| 210 | 7 |
| 240 | 25 |
| 270 | 38 |
| 300 | 26 |
| 330 | 12 |

C[C@@H](N)CC#N

| C1-C2-C4-C5 angle (degrees) | relative energy (kJ/mol) |
| --- | --- |
| 0 | 22 |
| 30 | 12 |
| 60 | 2 |
| 90 | 8 |
| 120 | 17 |
| 150 | 8 |
| 180 | 0 |
| 210 | 10 |
| 240 | 25 |
| 270 | 17 |
| 300 | 7 |
| 330 | 13 |